Enthalpies of homolysis (calculated, gas phase, 298.15 K, ±2 kJ/mol):

c1nnc2c(n1)SC1CCNC1C2

| bond | radicals formed | enthalpy of homolysis (kJ/mol) |
| --- | --- | --- |
| C-H | c1nnc2c(n1)SC1CCN[C]1C2 + [H] (hydrogen atom) | 368 |
| C-H | [CH]1c2nncnc2SC2CCNC12 + [H] (hydrogen atom) | 374 |
| C-H | c1nnc2c(n1)S[C]1CCNC1C2 + [H] (hydrogen atom) | 378 |
| C-H | [CH]1CC2Sc3ncnnc3CC2N1 + [H] (hydrogen atom) | 381 |
| N-H | c1nnc2c(n1)SC1CC[N]C1C2 + [H] (hydrogen atom) | 388 |
| C-H | [CH]1CNC2Cc3nncnc3SC12 + [H] (hydrogen atom) | 406 |
| C-H | [c]1nnc2c(n1)SC1CCNC1C2 + [H] (hydrogen atom) | 461 |

O=C1CCC(S)CC1[N+](=O)[O-]

| bond | radicals formed | enthalpy of homolysis (kJ/mol) |
| --- | --- | --- |
| C-N | O=C1[CH]CC(S)CC1 + O=[N+][O-] | 207 |
| C-S | O=C1CC[CH]CC1[N+](=O)[O-] + [SH] (sulfanyl radical) | 309 |
| S-H | O=C1CCC([S])CC1[N+](=O)[O-] + [H] (hydrogen atom) | 367 |
| C-H | O=C1[CH]CC(S)CC1[N+](=O)[O-] + [H] (hydrogen atom) | 383 |
| C-H | O=C1CC[C](S)CC1[N+](=O)[O-] + [H] (hydrogen atom) | 390 |
| C-H | O=C1CCC(S)C[C]1[N+](=O)[O-] + [H] (hydrogen atom) | 394 |
| C-H | O=C1C[CH]C(S)CC1[N+](=O)[O-] + [H] (hydrogen atom) | 411 |
| C-H | O=C1CCC(S)[CH]C1[N+](=O)[O-] + [H] (hydrogen atom) | 413 |

CC(=O)NC1CC(C(C)C)OC1=O

| bond | radicals formed | enthalpy of homolysis (kJ/mol) |
| --- | --- | --- |
| C-H | CC(=O)N[C]1CC(C(C)C)OC1=O + [H] (hydrogen atom) | 355 |
| C-C | C[CH]C1CC(NC(C)=O)C(=O)O1 + [CH3] (methyl radical) | 375 |
| C-C | CC(=O)NC1C[CH]OC1=O + C[CH]C (isopropyl radical) | 375 |
| C-C | [CH3] (methyl radical) + CC(C)C1CC(N[C]=O)C(=O)O1 | 375 |
| C-N | CC([NH])=O + CC(C)C1C[CH]C(=O)O1 | 385 |
| C-N | C[C]=O (acetyl radical) + CC(C)C1CC([NH])C(=O)O1 | 407 |
| C-H | CC(=O)NC1C[C](C(C)C)OC1=O + [H] (hydrogen atom) | 407 |
| C-H | C[C](C)C1CC(NC(C)=O)C(=O)O1 + [H] (hydrogen atom) | 410 |
| C-H | [CH2]C(=O)NC1CC(C(C)C)OC1=O + [H] (hydrogen atom) | 412 |
| C-H | CC(=O)NC1[CH]C(C(C)C)OC1=O + [H] (hydrogen atom) | 425 |
| C-H | [CH2]C(C)C1CC(NC(C)=O)C(=O)O1 + [H] (hydrogen atom) | 427 |
| N-H | CC(=O)[N]C1CC(C(C)C)OC1=O + [H] (hydrogen atom) | 453 |

CN(CC(N)=O)C(=O)CCO

| bond | radicals formed | enthalpy of homolysis (kJ/mol) |
| --- | --- | --- |
| C-C | [CH2]N(C)C(=O)CCO + N[C]=O | 339 |
| C-C | [CH2]C(=O)N(C)CC(N)=O + [CH2]O | 361 |
| C-N | C[N]C(=O)CCO + [CH2]C(N)=O | 373 |
| C-C | CN([C]=O)CC(N)=O + [CH2]CO | 380 |
| C-N | [CH3] (methyl radical) + NC(=O)C[N]C(=O)CCO | 384 |
| C-N | C[N]CC(N)=O + O=[C]CCO | 385 |
| C-H | CN([CH]C(N)=O)C(=O)CCO + [H] (hydrogen atom) | 389 |
| C-H | [CH2]N(CC(N)=O)C(=O)CCO + [H] (hydrogen atom) | 392 |
| C-H | CN(CC(N)=O)C(=O)C[CH]O + [H] (hydrogen atom) | 397 |
| C-H | CN(CC(N)=O)C(=O)[CH]CO + [H] (hydrogen atom) | 404 |
| C-O | [CH2]CC(=O)N(C)CC(N)=O + [OH] (hydroxyl radical) | 407 |
| C-N | CN(C[C]=O)C(=O)CCO + [NH2] (amino radical) | 422 |
| O-H | CN(CC(N)=O)C(=O)CC[O] + [H] (hydrogen atom) | 452 |
| N-H | CN(CC([NH])=O)C(=O)CCO + [H] (hydrogen atom) | 482 |

CN(C)C(=O)CCC=O

| bond | radicals formed | enthalpy of homolysis (kJ/mol) |
| --- | --- | --- |
| C-C | [CH2]C(=O)N(C)C + [CH2]C=O | 341 |
| C-C | [CH2]CC(=O)N(C)C + [CH]=O (formyl radical) | 357 |
| C-C | CN(C)[C]=O + [CH2]CC=O | 361 |
| C-N | [CH3] (methyl radical) + C[N]C(=O)CCC=O | 366 |
| C-H | CN(C)C(=O)CC[C]=O + [H] (hydrogen atom) | 377 |
| C-H | CN(C)C(=O)C[CH]C=O + [H] (hydrogen atom) | 383 |
| C-N | C[N]C + O=[C]CCC=O | 384 |
| C-H | [CH2]N(C)C(=O)CCC=O + [H] (hydrogen atom) | 386 |
| C-H | CN(C)C(=O)[CH]CC=O + [H] (hydrogen atom) | 401 |

CCNS(=O)(=O)COC(C)=O

| bond | radicals formed | enthalpy of homolysis (kJ/mol) |
| --- | --- | --- |
| C-S | CCN[S](=O)=O + [CH2]OC(C)=O | 292 |
| N-S | CC[NH] + CC(=O)OC[S](=O)=O | 315 |
| C-C | [CH3] (methyl radical) + [CH2]NS(=O)(=O)COC(C)=O | 358 |
| C-O | [CH2]S(=O)(=O)NCC + CC([O])=O | 366 |
| C-N | [CH2]C (ethyl radical) + CC(=O)OCS([NH])(=O)=O | 382 |
| C-H | C[CH]NS(=O)(=O)COC(C)=O + [H] (hydrogen atom) | 393 |
| C-C | CCNS(=O)(=O)CO[C]=O + [CH3] (methyl radical) | 405 |
| C-H | [CH2]C(=O)OCS(=O)(=O)NCC + [H] (hydrogen atom) | 414 |
| C-H | CCNS(=O)(=O)[CH]OC(C)=O + [H] (hydrogen atom) | 415 |
| C-O | CCNS(=O)(=O)C[O] + C[C]=O (acetyl radical) | 420 |
| C-H | [CH2]CNS(=O)(=O)COC(C)=O + [H] (hydrogen atom) | 428 |
| N-H | CC[N]S(=O)(=O)COC(C)=O + [H] (hydrogen atom) | 431 |

O=S(=O)(NCC(F)(F)F)c1cccc(CO)c1

| bond | radicals formed | enthalpy of homolysis (kJ/mol) |
| --- | --- | --- |
| N-S | O=[S](=O)c1cccc(CO)c1 + [NH]CC(F)(F)F | 309 |
| C-O | [CH2]c1cccc(S(=O)(=O)NCC(F)(F)F)c1 + [OH] (hydroxyl radical) | 342 |
| C-H | O=S(=O)(NCC(F)(F)F)c1cccc([CH]O)c1 + [H] (hydrogen atom) | 347 |
| C-S | O=[S](=O)NCC(F)(F)F + OCc1c[c]ccc1 | 357 |
| C-N | [NH]S(=O)(=O)c1cccc(CO)c1 + [CH2]C(F)(F)F | 374 |
| C-C | [CH2]NS(=O)(=O)c1cccc(CO)c1 + F[C](F)F | 392 |
| C-H | O=S(=O)(N[CH]C(F)(F)F)c1cccc(CO)c1 + [H] (hydrogen atom) | 399 |
| C-C | O=S(=O)(NCC(F)(F)F)c1c[c]ccc1 + [CH2]O | 418 |
| N-H | O=S(=O)([N]CC(F)(F)F)c1cccc(CO)c1 + [H] (hydrogen atom) | 427 |
| O-H | [O]Cc1cccc(S(=O)(=O)NCC(F)(F)F)c1 + [H] (hydrogen atom) | 441 |
| C-H | O=S(=O)(NCC(F)(F)F)c1c[c]cc(CO)c1 + [H] (hydrogen atom) | 473 |
| C-H | O=S(=O)(NCC(F)(F)F)c1cc[c]c(CO)c1 + [H] (hydrogen atom) | 474 |
| C-H | O=S(=O)(NCC(F)(F)F)c1[c]ccc(CO)c1 + [H] (hydrogen atom) | 479 |
| C-H | O=S(=O)(NCC(F)(F)F)c1[c]c(CO)ccc1 + [H] (hydrogen atom) | 479 |
| C-F | O=S(=O)(NC[C](F)F)c1cccc(CO)c1 + [F] (fluorine atom) | 530 |

NCCOc1cccc(CN)c1

| bond | radicals formed | enthalpy of homolysis (kJ/mol) |
| --- | --- | --- |
| C-O | [CH2]CN + NCc1cccc([O])c1 | 283 |
| C-N | [CH2]c1cccc(OCCN)c1 + [NH2] (amino radical) | 305 |
| C-H | N[CH]c1cccc(OCCN)c1 + [H] (hydrogen atom) | 338 |
| C-C | [CH2]N + [CH2]Oc1cccc(CN)c1 | 340 |
| C-N | [NH2] (amino radical) + [CH2]COc1cccc(CN)c1 | 363 |
| C-H | N[CH]COc1cccc(CN)c1 + [H] (hydrogen atom) | 385 |
| C-C | NCCOc1c[c]ccc1 + [CH2]N | 397 |
| C-H | NC[CH]Oc1cccc(CN)c1 + [H] (hydrogen atom) | 404 |
| N-H | [NH]Cc1cccc(OCCN)c1 + [H] (hydrogen atom) | 420 |
| N-H | [NH]CCOc1cccc(CN)c1 + [H] (hydrogen atom) | 421 |
| C-O | NCC[O] + NCc1c[c]ccc1 | 426 |
| C-H | NCCOc1c[c]cc(CN)c1 + [H] (hydrogen atom) | 470 |
| C-H | NCCOc1[c]c(CN)ccc1 + [H] (hydrogen atom) | 470 |
| C-H | NCCOc1[c]ccc(CN)c1 + [H] (hydrogen atom) | 472 |
| C-H | NCCOc1cc[c]c(CN)c1 + [H] (hydrogen atom) | 474 |